## Tautomers, calculated (isolated molecules, 298.15 K, ±0.02 eV)

tautomer A: tautomer B, ΔH (A to B) (eV), ΔG (A to B) (eV), B at equilibrium (%)
- COc1cccc(NC(=O)CN(C)C)c1: COc1cccc(NC(O)=CN(C)C)c1, 1.017, 1.001, <1
- COc1cccc(NC(=O)CN(C)C)c1: COc1cccc(N=C(O)CN(C)C)c1, 0.624, 0.619, <1
- COc1cccc(NC(=O)CN)c1: COc1cccc(N=C(O)CN)c1, 0.600, 0.571, <1
- COc1cccc(NC(=O)CN)c1: COc1cccc(NC(O)=CN)c1, 1.043, 1.029, <1
- COc1cccc(NC(=O)CN)c1: COc1cccc(NC(O)C=N)c1, 1.083, 1.070, <1